Calculated deprotonation enthalpies (gas phase, 298.15 K, machine-learned potential, ±0.6 kcal/mol):

C#CNC(=O)O

| ion formed | atom | deprotonation enthalpy (kcal/mol) |
| --- | --- | --- |
| C#CNC(=O)[O-] | O | 334.5 |
| C#C[N-]C(=O)O | N | 337.3 |
| [C-]#CNC(=O)O | C | 360.2 |

O=C(O)c1cccc(OCc2ccccc2)c1

| ion formed | atom | deprotonation enthalpy (kcal/mol) |
| --- | --- | --- |
| O=C([O-])c1cccc(OCc2ccccc2)c1 | O | 339.3 |

CS(=O)C=CC(O)c1ccc([N+](=O)[O-])cc1

| ion formed | atom | deprotonation enthalpy (kcal/mol) |
| --- | --- | --- |
| CS(=O)C=CC([O-])c1ccc([N+](=O)[O-])cc1 | O | 346.5 |
| [CH2-]S(=O)C=CC(O)c1ccc([N+](=O)[O-])cc1 | C | 355.9 |